Calculated geometry of CC(C)(CC=O)[C@]1(CN[C@H]2CCCNC2)OCC[C@H]1OC(F)(F)F, C16H27F3N2O3 (gas phase, Å, at the energy minimum)

Rotational constants (GHz): 0.326, 0.162, 0.132

51
CC(C)(CC=O)[C@]1(CN[C@H]2CCCNC2)OCC[C@H]1OC(F)(F)F
C 1.47 -2.08 2.41
C 1.66 -1.85 0.91
C 1.10 -3.06 0.16
C 3.16 -1.79 0.56
C 4.04 -0.84 1.32
O 4.73 0.01 0.81
C 0.93 -0.55 0.44
C -0.60 -0.73 0.42
N -1.30 0.49 0.06
C -2.34 0.31 -0.95
C -3.32 1.47 -0.88
C -4.36 1.37 -2.00
C -3.67 1.25 -3.35
N -2.78 0.09 -3.33
C -1.72 0.26 -2.34
O 1.31 -0.28 -0.91
C 1.99 0.97 -1.02
C 1.54 1.79 0.18
C 1.36 0.71 1.23
O 0.35 1.00 2.22
C 0.75 1.73 3.26
F 1.26 2.91 2.91
F -0.30 1.95 4.04
F 1.69 1.11 4.00
H 2.02 -2.97 2.72
H 0.42 -2.25 2.65
H 1.82 -1.25 3.03
H 0.08 -3.28 0.44
H 1.15 -2.90 -0.92
H 1.70 -3.95 0.40
H 3.57 -2.79 0.77
H 3.29 -1.60 -0.51
H 4.07 -0.98 2.42
H -0.94 -1.12 1.39
H -0.81 -1.48 -0.33
H -1.68 0.93 0.88
H -2.90 -0.62 -0.79
H -3.82 1.49 0.09
H -2.76 2.41 -0.98
H -5.01 2.25 -1.99
H -4.98 0.49 -1.84
H -3.12 2.18 -3.56
H -4.40 1.10 -4.14
H -2.38 -0.06 -4.24
H -1.02 -0.57 -2.41
H -1.15 1.19 -2.48
H 1.72 1.41 -1.97
H 3.07 0.80 -0.99
H 2.26 2.54 0.47
H 0.57 2.24 -0.02
H 2.29 0.54 1.77